Reaction enthalpies from bond strengths (computed, gas phase, 298.15 K, bond dissociation enthalpies in kJ/mol, machine-learned potential, ±3 kJ/mol)

C=Cc1ccc(C2CC2)cn1 + BrBr -> C=Cc1ccc(Br)cn1 + BrC1CC1
Broken: C-C in C=Cc1ccc(C2CC2)cn1 476, Br-Br in BrBr 192
Formed: C-Br in C=Cc1ccc(Br)cn1 344, C-Br in BrC1CC1 324
ΔH = 668 - 668 = 0 kJ/mol

N#Cc1ccc(-c2cccnc2Cl)cc1 + BrBr -> N#Cc1ccc(Br)cc1 + Clc1ncccc1Br
Broken: C-C in N#Cc1ccc(-c2cccnc2Cl)cc1 494, Br-Br in BrBr 192
Formed: C-Br in N#Cc1ccc(Br)cc1 342, C-Br in Clc1ncccc1Br 339
ΔH = 686 - 681 = 5 kJ/mol